**Computed deprotonation enthalpies of COP(=O)(OC)C(C)CCCN (isolated molecules, 298.15 K, from a machine-learned potential, ±2 kJ/mol)**

ion formed: atom; deprotonation enthalpy (kJ/mol)
- COP(=O)(OC)C(C)CCC[NH-]: N; 1617